## Computed electron affinities of radicals (isolated molecules, 298.15 K, from a machine-learned potential, ±2 kJ/mol)

radical,anion,electron affinity (kJ/mol)
Fc1ccc2c(c1)[N]C(C(F)(F)F)=N2,Fc1ccc2nc(C(F)(F)F)[n-]c2c1,366.8